Computed positions (Å) and forces (eV/Å, ±0.009), distorted molecules. Atoms in the order of the SMILES, hydrogens last

**N#Cc1ccc(-c2ccc(N)cc2)cc1**

Energy above the relaxed shape: 0.68 eV

Positions:
N1 -2.67 -5.66 0.85
C2 -2.18 -4.62 0.70
C3 -1.58 -3.34 0.52
C4 -0.54 -2.92 1.35
C5 0.04 -1.68 1.16
C6 -0.40 -0.82 0.14
C7 0.23 0.50 -0.05
C8 -0.53 1.60 -0.45
C9 0.05 2.85 -0.63
C10 1.42 3.03 -0.43
N11 2.00 4.29 -0.56
C12 2.19 1.93 -0.03
C13 1.60 0.69 0.15
C14 -1.44 -1.25 -0.68
C15 -2.13 -2.53 -0.58
H16 -0.20 -3.57 2.14
H17 0.83 -1.36 1.83
H18 -1.60 1.50 -0.59
H19 -0.56 3.69 -0.92
H20 2.99 4.28 -0.75
H21 1.51 4.92 -1.16
H22 3.25 2.05 0.12
H23 2.22 -0.15 0.43
H24 -1.77 -0.62 -1.49
H25 -2.83 -2.82 -1.15

Forces:
N1 -0.04 -0.03 -0.02
C2 0.12 -0.12 0.22
C3 -1.54 0.31 -1.86
C4 -0.18 0.21 -0.33
C5 0.04 0.02 0.04
C6 -0.23 -0.36 -0.02
C7 -0.02 0.02 -0.03
C8 -0.02 0.00 0.00
C9 0.02 0.02 0.00
C10 -0.02 0.01 -0.01
N11 0.01 -0.02 0.02
C12 -0.02 -0.02 0.01
C13 -0.02 0.00 -0.02
C14 -1.71 -1.72 -0.72
C15 8.40 3.50 6.72
H16 -0.06 -0.03 -0.04
H17 -0.01 -0.01 -0.01
H18 0.01 0.00 0.00
H19 0.00 -0.01 0.01
H20 0.01 0.00 0.00
H21 -0.01 0.01 -0.02
H22 0.01 0.00 0.00
H23 0.01 -0.01 0.00
H24 0.11 0.21 -0.02
H25 -4.86 -1.99 -3.93

**C#C/C=N/C(=O)Cc1ccncc1**

Energy above the relaxed shape: 0.27 eV

Positions:
C1 -4.22 -0.97 1.02
C2 -3.28 -0.24 0.79
C3 -2.13 0.63 0.67
N4 -1.72 0.98 -0.49
C5 -0.62 1.88 -0.48
O6 -0.63 2.92 0.07
C7 0.55 1.38 -1.30
C8 1.19 0.17 -0.61
C9 0.84 -1.12 -0.99
C10 1.39 -2.14 -0.30
N11 2.27 -2.04 0.68
C12 2.62 -0.79 1.08
C13 2.09 0.33 0.43
H14 -5.03 -1.59 1.14
H15 -1.72 1.03 1.63
H16 0.22 1.13 -2.30
H17 1.30 2.20 -1.33
H18 0.19 -1.31 -1.78
H19 1.17 -3.19 -0.56
H20 3.24 -0.70 1.90
H21 2.37 1.31 0.78

Forces:
C1 1.25 0.94 -0.34
C2 0.21 0.01 0.24
C3 -0.52 0.26 0.72
N4 0.10 -0.10 0.23
C5 0.40 -1.56 -1.06
O6 -0.22 1.76 1.03
C7 1.09 0.23 0.49
C8 -0.48 0.74 -0.55
C9 0.22 1.22 0.30
C10 0.61 -2.54 0.13
N11 0.75 1.03 1.25
C12 -1.98 -0.66 -2.22
C13 0.32 -0.40 0.63
H14 -1.09 -0.83 0.21
H15 -0.15 -0.42 -0.99
H16 -0.05 -0.07 -0.15
H17 -0.60 -0.48 -0.09
H18 -0.91 -0.10 -0.94
H19 -0.13 0.54 -0.04
H20 1.14 0.08 1.18
H21 0.02 0.34 -0.03